# Bonds broken and formed (calculated, gas phase, 298.15 K, bond dissociation enthalpies in kJ/mol, ±2 kJ/mol)

O=P(O)(O)CCCCF + ClCl (chlorine) → FCCl + O=P(O)(O)CCCCl
Broken: C-C in O=P(O)(O)CCCCF 388.4, Cl-Cl in ClCl (chlorine) 242.0
Formed: C-Cl in FCCl 355.1, C-Cl in O=P(O)(O)CCCCl 357.7
ΔH = 630.4 - 712.8 = -82.4 kJ/mol

O=[N+]([O-])CCCCBr + CCl (chloromethane) → CCBr (bromoethane) + O=[N+]([O-])CCCCl
Broken: C-C in O=[N+]([O-])CCCCBr 379.3, C-Cl in CCl (chloromethane) 349.7
Formed: C-C in CCBr (bromoethane) 377.6, C-Cl in O=[N+]([O-])CCCCl 355.3
ΔH = 729.0 - 732.9 = -3.9 kJ/mol